## Bond strengths (calculated, isolated molecules, 298.15 K, from a machine-learned potential, ±2 kJ/mol)

### CN(C)c1cc(CO)no1

bond	radicals formed	bond dissociation enthalpy (kJ/mol)
C-H	CN(C)c1[c]c(CO)no1 + [H]	508
O-H	CN(C)c1cc(C[O])no1 + [H]	443
C-N	C[N]C + OCc1c[c]on1	443
C-C	CN(C)c1c[c]no1 + [CH2]O	435
C-H	[CH2]N(C)c1cc(CO)no1 + [H]	387
C-O	[CH2]c1cc(N(C)C)on1 + [OH]	353
C-H	CN(C)c1cc([CH]O)no1 + [H]	349
C-N	[CH3] + C[N]c1cc(CO)no1	289

### C1=CC(Oc2ccccc2)C=CN1

bond	radicals formed	bond dissociation enthalpy (kJ/mol)
C-H	[c]1ccc(OC2C=CNC=C2)cc1 + [H]	475
C-H	[C]1=CNC=CC1Oc1ccccc1 + [H]	475
C-H	[C]1=CC(Oc2ccccc2)C=CN1 + [H]	471
C-H	[c]1cccc(OC2C=CNC=C2)c1 + [H]	469
C-H	[c]1ccccc1OC1C=CNC=C1 + [H]	466
C-O	[O]C1C=CNC=C1 + [c]1ccccc1	427
N-H	C1=CC(Oc2ccccc2)C=C[N]1 + [H]	363
C-H	C1=C[C](Oc2ccccc2)C=CN1 + [H]	319
C-O	[CH]1C=CNC=C1 + [O]c1ccccc1	177

### C=C(c1ccc(C(F)(F)F)cc1)C1CC1

bond	radicals formed	bond dissociation enthalpy (kJ/mol)
C-F	C=C(c1ccc([C](F)F)cc1)C1CC1 + [F]	492
C-H	C=C(c1c[c]c(C(F)(F)F)cc1)C1CC1 + [H]	477
C-C	C=[C]C1CC1 + FC(F)(F)c1cc[c]cc1	469
C-H	C=C(c1[c]cc(C(F)(F)F)cc1)C1CC1 + [H]	468
C-H	[CH]=C(c1ccc(C(F)(F)F)cc1)C1CC1 + [H]	465
C-C	C=C(c1cc[c]cc1)C1CC1 + F[C](F)F	462
C-H	C=C(c1ccc(C(F)(F)F)cc1)C1[CH]C1 + [H]	456
C-C	C=[C]c1ccc(C(F)(F)F)cc1 + [CH]1CC1	426
C-H	C=C([C]1CC1)c1ccc(C(F)(F)F)cc1 + [H]	398

### O=C1CC(S)CN1F

bond	radicals formed	bond dissociation enthalpy (kJ/mol)
C-H	O=C1[CH]C(S)CN1F + [H]	396
C-H	O=C1CC(S)[CH]N1F + [H]	395
C-H	O=C1C[C](S)CN1F + [H]	390
S-H	O=C1CC([S])CN1F + [H]	368
C-S	O=C1C[CH]CN1F + [SH]	304
F-N	O=C1CC(S)C[N]1 + [F]	293

### CC(=O)Oc1ccc(C(N)=O)cc1CO

bond	radicals formed	bond dissociation enthalpy (kJ/mol)
C-H	CC(=O)Oc1[c]cc(C(N)=O)cc1CO + [H]	480
C-H	CC(=O)Oc1c[c]c(C(N)=O)cc1CO + [H]	470
C-H	CC(=O)Oc1ccc(C(N)=O)[c]c1CO + [H]	466
N-H	CC(=O)Oc1ccc(C([NH])=O)cc1CO + [H]	464
O-H	CC(=O)Oc1ccc(C(N)=O)cc1C[O] + [H]	447
C-C	CC(=O)Oc1[c]cc(C(N)=O)cc1 + [CH2]O	431
C-O	CC([O])=O + NC(=O)c1cc[c]c(CO)c1	431
C-C	CC(=O)Oc1cc[c]cc1CO + N[C]=O	424
C-N	CC(=O)Oc1ccc([C]=O)cc1CO + [NH2]	413
C-H	[CH2]C(=O)Oc1ccc(C(N)=O)cc1CO + [H]	412
C-C	[CH3] + NC(=O)c1ccc(O[C]=O)c(CO)c1	401
C-H	CC(=O)Oc1ccc(C(N)=O)cc1[CH]O + [H]	360
C-O	[CH2]c1cc(C(N)=O)ccc1OC(C)=O + [OH]	353
C-O	C[C]=O + NC(=O)c1ccc([O])c(CO)c1	319

### FC(F)C1CCC(Cc2ccccc2)C1

bond	radicals formed	bond dissociation enthalpy (kJ/mol)
C-F	[F] + F[CH]C1CCC(Cc2ccccc2)C1	509
C-H	FC(F)C1CCC(Cc2cc[c]cc2)C1 + [H]	472
C-H	FC(F)C1CCC(Cc2[c]cccc2)C1 + [H]	471
C-H	FC(F)C1CCC(Cc2c[c]ccc2)C1 + [H]	471
C-C	[CH2]C1CCC(C(F)F)C1 + [c]1ccccc1	432
C-H	F[C](F)C1CCC(Cc2ccccc2)C1 + [H]	423
C-H	FC(F)C1[CH]C(Cc2ccccc2)CC1 + [H]	410
C-H	FC(F)C1C[CH]C(Cc2ccccc2)C1 + [H]	406
C-H	FC(F)[C]1CCC(Cc2ccccc2)C1 + [H]	405
C-H	FC(F)C1[CH]CC(Cc2ccccc2)C1 + [H]	405
C-H	FC(F)C1CC[C](Cc2ccccc2)C1 + [H]	402
C-C	F[CH]F + [CH]1CCC(Cc2ccccc2)C1	389
C-H	FC(F)C1CCC([CH]c2ccccc2)C1 + [H]	370
C-C	FC(F)C1C[CH]CC1 + [CH2]c1ccccc1	313

### NCCNC(=O)c1cccc([N+](=O)[O-])c1

bond	radicals formed	bond dissociation enthalpy (kJ/mol)
C-H	NCCNC(=O)c1cc[c]c([N+](=O)[O-])c1 + [H]	484
C-H	NCCNC(=O)c1[c]ccc([N+](=O)[O-])c1 + [H]	479
C-H	NCCNC(=O)c1[c]c([N+](=O)[O-])ccc1 + [H]	477
C-H	NCCNC(=O)c1c[c]cc([N+](=O)[O-])c1 + [H]	475
N-H	NCC[N]C(=O)c1cccc([N+](=O)[O-])c1 + [H]	450
C-C	NCCN[C]=O + O=[N+]([O-])c1c[c]ccc1	427
N-H	[NH]CCNC(=O)c1cccc([N+](=O)[O-])c1 + [H]	422
C-N	[NH]CCN + O=[C]c1cccc([N+](=O)[O-])c1	415
C-N	[CH2]CN + [NH]C(=O)c1cccc([N+](=O)[O-])c1	412
C-H	N[CH]CNC(=O)c1cccc([N+](=O)[O-])c1 + [H]	393
C-H	NC[CH]NC(=O)c1cccc([N+](=O)[O-])c1 + [H]	385
C-N	[NH2] + [CH2]CNC(=O)c1cccc([N+](=O)[O-])c1	371
C-C	[CH2]N + [CH2]NC(=O)c1cccc([N+](=O)[O-])c1	328
C-N	NCCNC(=O)c1c[c]ccc1 + O=[N+][O-]	308

### Cc1ccc(-c2cncs2)cc1

bond	radicals formed	bond dissociation enthalpy (kJ/mol)
C-C	Cc1cc[c]cc1 + [c]1cncs1	521
C-H	Cc1ccc(-c2[c]ncs2)cc1 + [H]	476
C-H	Cc1[c]cc(-c2cncs2)cc1 + [H]	472
C-H	Cc1c[c]c(-c2cncs2)cc1 + [H]	471
C-H	Cc1ccc(-c2cn[c]s2)cc1 + [H]	465
C-C	[CH3] + [c]1ccc(-c2cncs2)cc1	434
C-H	[CH2]c1ccc(-c2cncs2)cc1 + [H]	370